## Computed geometry (gas phase, Å, at the energy minimum)

### Oc1ccc(C(F)(F)F)o1, C5H3F3O2

13
Oc1ccc(C(F)(F)F)o1 C5H3F3O2
C 0.8715 0.6178 -0.6801
H 1.5153 1.4614 -0.8506
F -1.5880 1.6630 1.5660
O -0.7097 -2.5066 -1.1573
C 0.0257 0.4667 0.3623
C 0.7325 -0.5563 -1.4903
H -1.3442 -2.7509 -0.4775
C -0.2961 1.3147 1.5314
H 1.2407 -0.8017 -2.4031
F -0.0382 0.6996 2.6917
O -0.6449 -0.7261 0.2723
F 0.4288 2.4327 1.4899
C -0.1934 -1.3143 -0.8548

Rotational constants (GHz): 2.970, 0.876, 0.766

### C1CCO[C@H]2NCO[C@H]2CC1, C8H15NO2

26
C1CCO[C@H]2NCO[C@H]2CC1 C8H15NO2
O -0.4582 -0.1015 1.4782
H 3.3743 -1.1097 1.9570
H 1.7573 0.3642 -0.9675
H -2.0758 1.2041 -2.1199
H 3.5448 0.2600 0.8251
H -1.4307 1.7048 1.3148
C -1.4268 0.7825 -1.3513
H 1.3774 -0.3057 2.6697
N 1.7789 0.2706 1.9407
C -0.6361 -0.3586 -1.9913
H -2.5477 -0.6862 -0.2160
H -0.7521 1.5928 -1.0623
C 1.2625 -0.3526 -0.2947
H -0.0178 0.0525 -2.7933
H -0.3597 -1.7184 -0.3245
H 0.7943 -1.9130 -1.6315
C -2.2774 0.3698 -0.1439
C -1.6419 0.6345 1.2121
C 0.7270 0.4303 0.9378
H 0.5706 1.4850 0.6992
O 2.2439 -1.2225 0.2517
H -3.2152 0.9306 -0.1498
H -2.3366 0.3515 2.0017
C 0.2437 -1.1732 -1.0500
C 2.8443 -0.4506 1.2760
H -1.3431 -1.0411 -2.4679

Rotational constants (GHz): 1.909, 0.938, 0.702

### CC[C@H](CC(C)(C)C)C(=O)O, C9H18O2

29
CC[C@H](CC(C)(C)C)C(=O)O C9H18O2
H -0.7718 -0.9566 3.2696
C 0.2379 0.6821 -0.5258
H -0.8795 -1.8133 -1.2476
H -3.1997 0.1700 -0.6360
H -1.9881 -1.1599 -2.4461
C 0.7624 -0.2740 0.5476
H 2.7681 -0.1890 -0.1770
C -1.1164 0.3543 -1.1718
H -2.1140 -0.5452 0.5460
H 0.6160 -1.3137 0.2543
H -0.6451 1.5370 -2.9315
H -2.2770 1.2129 0.4533
C 2.2617 -0.0318 0.7766
H 2.7270 -1.9798 1.6053
C 2.8770 -0.9265 1.8426
H -2.3739 1.2843 -2.6736
H -1.4893 2.4343 -1.6657
O -0.0839 1.0129 2.4026
H 2.4365 -0.7407 2.8221
C -1.4241 1.4693 -2.1702
H 0.1929 1.6817 -0.0858
C -2.2381 0.2963 -0.1364
H 0.9854 0.7215 -1.3235
H 3.9477 -0.7468 1.9238
C -1.0491 -0.9743 -1.9228
H -0.2473 -0.9636 -2.6632
C 0.0581 -0.0543 1.8635
H 2.3981 1.0180 1.0434
O -0.3715 -1.2051 2.4261

Rotational constants (GHz): 1.612, 0.704, 0.617

### NC(=O)c1cc(/C=N/c2ccccc2)ns1, C11H9N3OS

25
NC(=O)c1cc(/C=N/c2ccccc2)ns1 C11H9N3OS
C -1.1285 2.0615 0.0490
H 2.5015 -3.8280 2.2432
C 2.2688 -4.2013 0.1411
N 0.0033 2.3992 -1.9560
C -1.5946 3.2994 -0.3053
C 0.4847 0.3076 -0.8825
C 1.1012 -2.4950 -1.1010
N 0.2932 -0.4964 0.0892
C 1.7534 -3.7218 -1.0579
H -3.1602 2.7643 1.6773
H 1.3049 -1.6533 2.1708
C 1.4476 -2.2378 1.2731
C 0.9594 -1.7402 0.0649
H 1.1699 0.1052 -1.7078
C 2.1130 -3.4554 1.3060
C -2.5482 4.2253 0.3549
S -0.8782 3.7653 -1.7843
N -3.1867 3.7388 1.4486
H -1.3787 1.5034 0.9375
O -2.7146 5.3527 -0.0707
H -3.8994 4.3144 1.8587
H 2.7744 -5.1556 0.1710
C -0.2154 1.5897 -0.9289
H 0.6774 -2.1358 -2.0288
H 1.8520 -4.3060 -1.9619

Rotational constants (GHz): 1.460, 0.177, 0.161

### NC(=O)c1cc(/C=N\c2ccccc2)ns1, C11H9N3OS

25
NC(=O)c1cc(/C=N\c2ccccc2)ns1 C11H9N3OS
H -0.1726 0.4481 -0.2034
O 0.4123 4.5537 -0.0251
H -3.1702 -1.7580 -0.3491
C -1.0973 -1.9508 -0.8456
C 1.9601 -1.0962 -1.6193
H -0.4422 -1.6759 2.9519
H -1.1081 2.0126 1.0783
S 2.3934 2.6838 -1.2593
N -0.9654 2.9763 0.8435
H 1.4563 -1.9371 1.3822
H -1.4887 3.6801 1.3311
C 0.2088 -1.9723 -0.3584
H -1.2656 -2.0383 -1.9098
C -1.9323 -1.6766 1.4043
C 0.6981 0.9564 -0.5825
N 2.7302 1.1474 -1.6916
H 2.8044 -1.2656 -2.2808
C 0.4403 -1.8947 1.0147
C -2.1604 -1.7903 0.0353
H -2.7623 -1.5612 2.0863
C 0.9205 2.3054 -0.4920
C 1.7682 0.3272 -1.2773
N 1.2899 -2.1157 -1.2506
C 0.1117 3.3848 0.1280
C -0.6291 -1.7428 1.8892

Rotational constants (GHz): 0.751, 0.356, 0.264

### O=Cc1ccc(Cc2ccccc2)s1, C12H10OS

24
O=Cc1ccc(Cc2ccccc2)s1 C12H10OS
H -1.3295 -0.6676 3.9293
C -1.7683 -2.2041 2.4951
H 4.3654 1.7165 -2.7269
S 0.6938 2.0941 -2.1000
C -1.2836 0.0856 1.9222
H -1.8776 -1.7406 -0.8612
C 3.3632 2.1573 -2.8683
C -1.4378 -0.2040 0.5676
C -1.2189 0.8618 -0.4714
C 2.4861 0.5286 -1.1468
H -1.5218 1.8325 -0.0739
H -1.8996 -2.9759 3.2399
H 1.1819 -0.6075 0.2360
O 3.1798 3.0635 -3.6530
H -2.1764 -3.5070 0.8383
C 0.2164 0.9386 -0.9188
C 2.3265 1.5562 -2.0426
H -1.0334 1.0942 2.2255
C -1.7577 -1.5064 0.1888
H 3.4392 0.0529 -0.9667
H -1.8530 0.6669 -1.3384
C -1.9235 -2.5020 1.1456
C 1.2767 0.1738 -0.5023
C -1.4480 -0.9072 2.8820

Rotational constants (GHz): 2.110, 0.269, 0.260